Computed electron affinities of radicals (gas phase, 298.15 K, ±0.02 eV):

radical        anion           electron affinity (eV)
C[N]c1ccccc1S  C[N-]c1ccccc1S  1.921
CNc1ccccc1[S]  CNc1ccccc1[S-]  2.223